Conformers, calculated (isolated molecules, atoms numbered as in the SMILES, hydrogens last, from a machine-learned potential, ±0.1 kcal/mol)

O=C(c1cc2cnccc2nn1)[C@H]1CS[C@H]2NCS[C@@H]2C1

| conformer | shape | relative energy (kcal/mol) |
| --- | --- | --- |
| 1 | O1-C2-C3-C4 19°; O1-C2-C13-C14 -125°; C2 on C13 axial; N17 on C16 equatorial; S19 on C20 equatorial | 0.00 |
| 2 | O1-C2-C3-C4 15°; O1-C2-C13-C14 -122°; C2 on C13 axial; N17 on C16 equatorial; S19 on C20 equatorial | 0.01 |
| 3 | O1-C2-C3-C4 -5°; O1-C2-C13-C14 -16° | 0.31 |
| 4 | O1-C2-C3-C4 0°; O1-C2-C13-C14 -98° | 0.82 |

O=C(c1cc2cnccc2nn1)[C@H]1CS[C@@H]2NCS[C@@H]2C1

| conformer | shape | relative energy (kcal/mol) |
| --- | --- | --- |
| 1 | O1-C2-C3-C4 -1°; O1-C2-C13-C14 -102°; C2 on C13 equatorial; N17 on C16 equatorial; S19 on C20 axial | 0.00 |
| 2 | O1-C2-C3-C4 -2°; O1-C2-C13-C14 -17°; C2 on C13 equatorial; N17 on C16 equatorial; S19 on C20 axial | 0.20 |
| 3 | O1-C2-C3-C4 -1°; O1-C2-C13-C14 -103°; C2 on C13 equatorial; N17 on C16 equatorial; S19 on C20 axial | 0.78 |
| 4 | O1-C2-C3-C4 -2°; O1-C2-C13-C14 -17°; C2 on C13 equatorial; N17 on C16 equatorial; S19 on C20 axial | 0.88 |
| 5 | O1-C2-C3-C4 2°; O1-C2-C13-C14 -107° | 1.56 |